Computed vibrations (gas phase, harmonic)

**C=C(CN)[C@H]1CCO[C@@](N)(C/C=N/O)C1, C10H19N3O2**

Frequencies (harmonic, cm-1): 22, 42, 53, 85, 123, 131, 170, 184, 209, 252, 268, 287, 297, 318, 336, 348, 376, 398, 416, 435, 474, 489, 504, 545, 619, 629, 635, 728, 777, 814, 823, 858, 865, 891, 897, 927, 938, 953, 970, 987, 1010, 1012, 1025, 1048, 1081, 1114, 1122, 1144, 1160, 1181, 1194, 1228, 1235, 1263, 1278, 1284, 1306, 1308, 1319, 1337, 1365, 1376, 1386, 1406, 1417, 1433, 1440, 1462, 1472, 1478, 1492, 1514, 1516, 1657, 1661, 1696, 1702, 2994, 3006, 3016, 3034, 3041, 3049, 3061, 3092, 3104, 3104, 3125, 3149, 3149, 3239, 3500, 3514, 3588, 3607, 3846
Zero-point energy: 780.0 kJ/mol
Entropy at 298.15 K (vibrations below 60 cm^-1 counted as 60): 524.2 J/(mol K)
Rotational constants (GHz): 0.903, 0.342, 0.292

**C#Cc1cn[nH]c1SCO, C6H6N2OS**

Frequencies (harmonic, cm-1): 39, 118, 126, 148, 164, 269, 297, 391, 440, 469, 484, 568, 575, 599, 605, 676, 681, 690, 698, 882, 938, 950, 1090, 1109, 1133, 1224, 1228, 1271, 1326, 1370, 1409, 1432, 1481, 1486, 1572, 2170, 3049, 3134, 3263, 3457, 3665, 3752
Zero-point energy: 301.6 kJ/mol
Entropy at 298.15 K (vibrations below 60 cm^-1 counted as 60): 406.3 J/(mol K)
Rotational constants (GHz): 1.608, 1.054, 0.696

**NC(=O)[C@]12CCCN[C@]1(CNc1ccc3nnccc3c1)CC2, C17H21N5O**

Frequencies (harmonic, cm-1): 19, 35, 51, 73, 83, 138, 148, 164, 176, 182, 207, 258, 280, 291, 301, 324, 360, 375, 383, 399, 407, 436, 440, 462, 467, 517, 536, 556, 562, 570, 580, 612, 640, 653, 677, 678, 712, 771, 779, 787, 791, 798, 817, 825, 844, 852, 873, 885, 889, 909, 931, 934, 957, 976, 981, 986, 990, 1013, 1035, 1043, 1054, 1085, 1096, 1110, 1128, 1133, 1148, 1174, 1184, 1188, 1192, 1215, 1231, 1234, 1247, 1252, 1255, 1277, 1284, 1318, 1325, 1327, 1346, 1347, 1367, 1373, 1375, 1388, 1407, 1445, 1477, 1492, 1495, 1498, 1501, 1509, 1517, 1520, 1544, 1546, 1593, 1624, 1625, 1670, 1740, 3022, 3035, 3050, 3054, 3075, 3082, 3085, 3091, 3099, 3105, 3133, 3159, 3168, 3183, 3196, 3206, 3212, 3520, 3530, 3603, 3741
Zero-point energy: 972.7 kJ/mol
Entropy at 298.15 K (vibrations below 60 cm^-1 counted as 60): 584.4 J/(mol K)
Rotational constants (GHz): 0.869, 0.104, 0.103

**NC(=O)[C@]12CCCN[C@@]1(CNc1ccc3nnccc3c1)CC2, C17H21N5O**

Frequencies (harmonic, cm-1): 17, 25, 50, 59, 91, 120, 145, 163, 177, 186, 199, 237, 254, 262, 288, 305, 324, 350, 362, 370, 397, 426, 448, 467, 474, 490, 521, 533, 558, 567, 601, 620, 642, 662, 669, 678, 730, 768, 779, 787, 791, 806, 814, 830, 844, 864, 875, 877, 901, 922, 937, 939, 958, 976, 982, 986, 992, 1011, 1043, 1049, 1064, 1067, 1106, 1120, 1128, 1143, 1168, 1174, 1186, 1189, 1201, 1213, 1241, 1250, 1253, 1261, 1279, 1284, 1292, 1317, 1322, 1333, 1352, 1368, 1376, 1384, 1398, 1410, 1411, 1446, 1482, 1487, 1487, 1494, 1502, 1506, 1510, 1516, 1528, 1573, 1593, 1624, 1629, 1669, 1723, 2973, 3016, 3023, 3040, 3057, 3068, 3073, 3079, 3091, 3098, 3110, 3134, 3168, 3183, 3200, 3205, 3217, 3495, 3520, 3604, 3746
Zero-point energy: 971.1 kJ/mol
Entropy at 298.15 K (vibrations below 60 cm^-1 counted as 60): 591.7 J/(mol K)
Rotational constants (GHz): 0.629, 0.122, 0.117